Computed acidities (gas phase, 298.15 K, ±0.5 kcal/mol)

**C=CC(NC=CCF)C(C)=O**

| ion formed | atom | deprotonation enthalpy (kcal/mol) |
| --- | --- | --- |
| C=C[C-](NC=CCF)C(C)=O | C | 344.6 |
| C=CC(NC=CCF)C([CH2-])=O | C | 352.3 |
| C=CC([N-]C=CCF)C(C)=O | N | 353.2 |

**COC(=O)N(B(O)O)S(=O)(=O)c1nnn[nH]1**

| ion formed | atom | deprotonation enthalpy (kcal/mol) |
| --- | --- | --- |
| COC(=O)N(B(O)O)S(=O)(=O)c1nnn[n-]1 | N | 306.1 |
| COC(=O)N(B([O-])O)S(=O)(=O)c1nnn[nH]1 | O | 329.2 |

**CC(=O)Oc1cc(C(F)(F)F)on1**

| ion formed | atom | deprotonation enthalpy (kcal/mol) |
| --- | --- | --- |
| [CH2-]C(=O)Oc1cc(C(F)(F)F)on1 | C | 348.7 |

**CC(C)C1CCC(=O)C(S)C1**

| ion formed | atom | deprotonation enthalpy (kcal/mol) |
| --- | --- | --- |
| CC(C)C1CCC(=O)C([S-])C1 | S | 341.7 |
| CC(C)C1CCC(=O)[C-](S)C1 | C | 354.8 |

**CC(C)(C)c1cnc(C(=O)O)nc1**

| ion formed | atom | deprotonation enthalpy (kcal/mol) |
| --- | --- | --- |
| CC(C)(C)c1cnc(C(=O)[O-])nc1 | O | 345.8 |

**CNc1cc2nc(CCCn3nnnc3C=O)cnc2cn1**

| ion formed | atom | deprotonation enthalpy (kcal/mol) |
| --- | --- | --- |
| C[N-]c1cc2nc(CCCn3nnnc3C=O)cnc2cn1 | N | 347.6 |

**CC(=O)c1nc(Cl)cs1**

| ion formed | atom | deprotonation enthalpy (kcal/mol) |
| --- | --- | --- |
| [CH2-]C(=O)c1nc(Cl)cs1 | C | 350.8 |

**CC(C)c1coc(CO)n1**

| ion formed | atom | deprotonation enthalpy (kcal/mol) |
| --- | --- | --- |
| CC(C)c1coc(C[O-])n1 | O | 370.0 |

**CNS(=O)(=O)c1cccc(OC)c1**

| ion formed | atom | deprotonation enthalpy (kcal/mol) |
| --- | --- | --- |
| C[N-]S(=O)(=O)c1cccc(OC)c1 | N | 344.0 |

**O=C=C(S)CC(=O)O**

| ion formed | atom | deprotonation enthalpy (kcal/mol) |
| --- | --- | --- |
| O=C=C([S-])CC(=O)O | S | 324.6 |
| O=C=C(S)[CH-]C(=O)O | C | 351.3 |